Calculated conformers of O[C@@H](C1CCCCC1)[C@@H]1SC[C@H]1Nc1cccnc1 (gas phase, atoms numbered as in the SMILES, hydrogens last, ±0.004 eV)

conformer: shape, relative energy (eV)
1: H20-O1-C2-C3 -170°; O1-C2-C3-C4 -60°; O1-C2-C9-S10 52°; C11-C12-N13-C14 -157°; C12-N13-C14-C15 -149°; C2 on C3 equatorial, 0.000
2: H20-O1-C2-C3 -167°; O1-C2-C3-C4 -54°; O1-C2-C9-S10 51°; C11-C12-N13-C14 -87°; C12-N13-C14-C15 -161°; C2 on C3 equatorial, 0.057
3: H20-O1-C2-C3 64°; O1-C2-C3-C4 60°; O1-C2-C9-S10 177°; C11-C12-N13-C14 -84°; C12-N13-C14-C15 20°; C2 on C3 equatorial, 0.062
4: H20-O1-C2-C3 56°; O1-C2-C3-C4 59°; O1-C2-C9-S10 168°; C11-C12-N13-C14 172°; C12-N13-C14-C15 18°; C2 on C3 equatorial, 0.098
5: H20-O1-C2-C3 -170°; O1-C2-C3-C4 -59°; O1-C2-C9-S10 50°; C11-C12-N13-C14 73°; C12-N13-C14-C15 161°; C2 on C3 axial, 0.108